# Isomers, computed (isolated molecules, 298.15 K, ±0.2 kcal/mol)

## C5H10B2O5

isomer	relative enthalpy (kcal/mol)
C=C(CO/C=C\B(O)O)B(O)O	0.0
C=C(CO/C=C/B(O)O)B(O)O	0.7

## C10H15F3

isomer	relative enthalpy (kcal/mol)
FC(F)(F)[C@]12CCCC[C@H]1CCC2	0.0
FC(F)(F)[C@]12CCCC[C@@H]1CCC2	4.2

## C8H9F3O2S2

isomer	relative enthalpy (kcal/mol)
C=C[C@H]1SCS[C@@H](C(F)(F)F)[C@@]1(O)C=O	1.8
C=C[C@H]1SCS[C@@H](C(F)(F)F)[C@]1(O)C=O	0.0
C=C[C@H]1SCS[C@H](C(F)(F)F)[C@]1(O)C=O	1.1
C=C[C@H]1SCS[C@H](C(F)(F)F)[C@@]1(O)C=O	2.0